Conformers (computed, gas phase, atoms numbered as in the SMILES, hydrogens last, ±0.4 kJ/mol)

**C[P@](CC(C)(C)C)[C@]1(C)CCCC[C@H]1S**

conformer: shape | energy above the lowest (kJ/mol)
1: C1-P2-C3-C4 99°; P2-C3-C4-C5 -57°; C1-P2-C8-C9 72°; C13-C14-S15-H42 52°; P2 on C8 equatorial; C9 on C8 axial; S15 on C14 equatorial | 0.00
2: C1-P2-C3-C4 101°; P2-C3-C4-C5 -57°; C1-P2-C8-C9 61°; C13-C14-S15-H42 -163°; P2 on C8 axial; C9 on C8 equatorial; S15 on C14 axial | 0.16
3: C1-P2-C3-C4 100°; P2-C3-C4-C5 65°; C1-P2-C8-C9 -176°; C13-C14-S15-H42 57°; P2 on C8 equatorial; C9 on C8 axial; S15 on C14 equatorial | 2.76
4: C1-P2-C3-C4 93°; P2-C3-C4-C5 -57°; C1-P2-C8-C9 -55°; C13-C14-S15-H42 -43°; P2 on C8 equatorial; C9 on C8 axial; S15 on C14 equatorial | 5.49
5: C1-P2-C3-C4 169°; P2-C3-C4-C5 -34°; C1-P2-C8-C9 72°; C13-C14-S15-H42 56°; P2 on C8 axial; C9 on C8 equatorial; S15 on C14 axial | 16.63

**C[P@](CC(C)(C)C)[C@]1(C)CCCC[C@@H]1S**

1: C1-P2-C3-C4 98°; P2-C3-C4-C5 -58°; C1-P2-C8-C9 51°; C13-C14-S15-H42 -161°; P2 on C8 equatorial; C9 on C8 axial; S15 on C14 axial | 0.00
2: C1-P2-C3-C4 97°; P2-C3-C4-C5 -56°; C1-P2-C8-C9 43°; C13-C14-S15-H42 -82°; P2 on C8 equatorial; C9 on C8 axial; S15 on C14 axial | 2.20
3: C1-P2-C3-C4 109°; P2-C3-C4-C5 -177°; C1-P2-C8-C9 -82°; C13-C14-S15-H42 46°; P2 on C8 equatorial; C9 on C8 axial; S15 on C14 axial | 6.41
4: C1-P2-C3-C4 99°; P2-C3-C4-C5 -56°; C1-P2-C8-C9 147°; C13-C14-S15-H42 163°; P2 on C8 equatorial; C9 on C8 axial; S15 on C14 axial | 7.43

**C[P@](CC(C)(C)C)[C@@]1(C)CCCC[C@H]1S**

1: C1-P2-C3-C4 100°; P2-C3-C4-C5 -175°; C1-P2-C8-C9 60°; C13-C14-S15-H42 -47°; P2 on C8 equatorial; C9 on C8 axial; S15 on C14 axial | 0.00
2: C1-P2-C3-C4 97°; P2-C3-C4-C5 -56°; C1-P2-C8-C9 -47°; C13-C14-S15-H42 -164°; P2 on C8 equatorial; C9 on C8 axial; S15 on C14 axial | 1.06
3: C1-P2-C3-C4 98°; P2-C3-C4-C5 65°; C1-P2-C8-C9 -51°; C13-C14-S15-H42 -58°; P2 on C8 equatorial; C9 on C8 axial; S15 on C14 axial | 6.43
4: C1-P2-C3-C4 95°; P2-C3-C4-C5 -174°; C1-P2-C8-C9 -171°; C13-C14-S15-H42 -46°; P2 on C8 equatorial; C9 on C8 axial; S15 on C14 axial | 9.83

**C[P@](CC(C)(C)C)[C@H]1C[C@](/C=N/O)(Cc2nnn[nH]2)N1**

1: C1-P2-C3-C4 97°; P2-C3-C4-C5 65°; C1-P2-C8-C9 -61°; C9-C10-C11-N12 -123°; C11-N12-O13-H39 -176° | 0.00
2: C1-P2-C3-C4 97°; P2-C3-C4-C5 -56°; C1-P2-C8-C9 -61°; C9-C10-C11-N12 113°; C11-N12-O13-H39 -179°; hydrogen bond N19-H···N20 2.27 Å | 0.02
3: C1-P2-C3-C4 100°; P2-C3-C4-C5 -176°; C1-P2-C8-C9 -60°; C9-C10-C11-N12 102°; C11-N12-O13-H39 -177°; hydrogen bond N19-H···N20 2.27 Å | 0.99
4: C1-P2-C3-C4 102°; P2-C3-C4-C5 -177°; C1-P2-C8-C9 62°; C9-C10-C11-N12 -130°; C11-N12-O13-H39 175°; hydrogen bond N19-H···N12 2.23 Å | 4.58
5: C1-P2-C3-C4 97°; P2-C3-C4-C5 -176°; C1-P2-C8-C9 -61°; C9-C10-C11-N12 -131°; C11-N12-O13-H39 176°; hydrogen bond N19-H···N12 2.23 Å | 4.72

**C[P@](CC(C)(C)C)[C@H]1C[C@](/C=N\O)(Cc2nnn[nH]2)N1**

1: C1-P2-C3-C4 101°; P2-C3-C4-C5 -56°; C1-P2-C8-C9 -180°; C9-C10-C11-N12 -62°; C11-N12-O13-H39 180°; hydrogen bond N19-H···N20 2.23 Å | 0.00
2: C1-P2-C3-C4 165°; P2-C3-C4-C5 55°; C1-P2-C8-C9 -61°; C9-C10-C11-N12 -58°; C11-N12-O13-H39 178° | 1.79
3: C1-P2-C3-C4 97°; P2-C3-C4-C5 -56°; C1-P2-C8-C9 -61°; C9-C10-C11-N12 -58°; C11-N12-O13-H39 178° | 4.79
4: C1-P2-C3-C4 162°; P2-C3-C4-C5 177°; C1-P2-C8-C9 -63°; C9-C10-C11-N12 58°; C11-N12-O13-H39 179°; hydrogen bond N19-H···N20 2.23 Å; hydrogen bond N20-H···O13 2.17 Å | 6.66
5: C1-P2-C3-C4 98°; P2-C3-C4-C5 65°; C1-P2-C8-C9 -66°; C9-C10-C11-N12 58°; C11-N12-O13-H39 179°; hydrogen bond N19-H···N20 2.23 Å; hydrogen bond N20-H···O13 2.17 Å | 7.71

**C[P@](CC(C)(C)C)[C@H]1C[C@@](/C=N/O)(Cc2nnn[nH]2)N1**

1: C1-P2-C3-C4 165°; P2-C3-C4-C5 -63°; C1-P2-C8-C9 -165°; C9-C10-C11-N12 -105°; C11-N12-O13-H39 180° | 0.00
2: C1-P2-C3-C4 162°; P2-C3-C4-C5 -65°; C1-P2-C8-C9 -66°; C9-C10-C11-N12 -106°; C11-N12-O13-H39 -180°; hydrogen bond N19-H···N20 2.26 Å | 0.76
3: C1-P2-C3-C4 101°; P2-C3-C4-C5 -56°; C1-P2-C8-C9 76°; C9-C10-C11-N12 137°; C11-N12-O13-H39 179° | 1.85
4: C1-P2-C3-C4 94°; P2-C3-C4-C5 65°; C1-P2-C8-C9 -68°; C9-C10-C11-N12 11°; C11-N12-O13-H39 -178°; hydrogen bond N19-H···N20 2.25 Å | 9.08
5: C1-P2-C3-C4 167°; P2-C3-C4-C5 176°; C1-P2-C8-C9 -57°; C9-C10-C11-N12 -118°; C11-N12-O13-H39 -177°; hydrogen bond N19-H···N12 2.24 Å | 14.19